## Calculated vibrations (gas phase, harmonic)

### C=C(C)COC(=O)/C=C/c1ccc(Cl)cc1, C13H13ClO2

Harmonic vibrations (cm^-1): 17, 34, 43, 44, 64, 96, 128, 173, 178, 184, 216, 250, 277, 330, 352, 393, 414, 418, 452, 490, 503, 561, 643, 669, 698, 725, 750, 755, 837, 841, 848, 874, 887, 930, 966, 970, 983, 993, 1004, 1014, 1033, 1043, 1062, 1087, 1121, 1123, 1196, 1207, 1228, 1263, 1302, 1323, 1324, 1342, 1352, 1403, 1420, 1437, 1459, 1486, 1502, 1508, 1532, 1613, 1642, 1692, 1713, 1773, 3035, 3055, 3100, 3115, 3135, 3147, 3162, 3185, 3193, 3207, 3214, 3216, 3237
Zero-point energy: 143.2 kcal/mol
Entropy at 298.15 K (vibrations below 60 cm^-1 counted as 60): 540.4 J/(mol K)
Rotational constants (GHz): 1.661, 0.126, 0.120

### CC(=O)CCSCCO, C6H12O2S

Harmonic vibrations (cm^-1): 18, 64, 99, 107, 135, 164, 194, 269, 309, 351, 407, 456, 534, 585, 646, 672, 708, 752, 825, 873, 912, 959, 1007, 1026, 1044, 1068, 1114, 1163, 1198, 1214, 1256, 1270, 1320, 1334, 1366, 1402, 1413, 1436, 1450, 1463, 1470, 1484, 1493, 1502, 1760, 3024, 3038, 3044, 3045, 3057, 3076, 3106, 3106, 3114, 3135, 3167, 3672
Zero-point energy: 111.3 kcal/mol
Entropy at 298.15 K (vibrations below 60 cm^-1 counted as 60): 432.2 J/(mol K)
Rotational constants (GHz): 1.833, 1.059, 0.811

### CNc1cn([C@@H](/C=C/c2ccccc2)Oc2nnn[nH]2)nn1, C13H14N8O

Harmonic vibrations (cm^-1): 19, 25, 30, 36, 48, 68, 88, 101, 118, 138, 158, 187, 216, 235, 260, 286, 339, 346, 378, 408, 411, 471, 495, 527, 533, 559, 589, 626, 635, 677, 701, 710, 718, 732, 749, 755, 760, 791, 805, 855, 866, 883, 934, 959, 990, 991, 1004, 1009, 1018, 1021, 1048, 1050, 1051, 1077, 1094, 1101, 1135, 1153, 1162, 1170, 1175, 1201, 1203, 1221, 1240, 1281, 1287, 1302, 1324, 1335, 1349, 1360, 1381, 1393, 1412, 1462, 1473, 1486, 1491, 1500, 1520, 1534, 1537, 1626, 1628, 1646, 1651, 1714, 3000, 3085, 3123, 3140, 3144, 3174, 3184, 3193, 3201, 3210, 3212, 3296, 3604, 3676
Zero-point energy: 174.8 kcal/mol
Entropy at 298.15 K (vibrations below 60 cm^-1 counted as 60): 604.0 J/(mol K)
Rotational constants (GHz): 0.402, 0.142, 0.113

### C[C@@H](Cc1ccc(C#N)cc1)OC(=O)CN, C12H14N2O2

Harmonic vibrations (cm^-1): 21, 37, 46, 53, 74, 94, 139, 146, 166, 207, 234, 253, 266, 314, 358, 365, 409, 429, 440, 475, 531, 548, 571, 586, 656, 704, 720, 754, 834, 854, 861, 882, 892, 909, 922, 939, 971, 979, 996, 1042, 1090, 1099, 1136, 1161, 1175, 1192, 1199, 1219, 1231, 1237, 1249, 1319, 1327, 1347, 1376, 1394, 1395, 1408, 1426, 1445, 1470, 1490, 1498, 1508, 1548, 1612, 1661, 1681, 1790, 2280, 3048, 3052, 3063, 3083, 3106, 3111, 3130, 3139, 3178, 3183, 3209, 3209, 3514, 3591
Zero-point energy: 153.3 kcal/mol
Entropy at 298.15 K (vibrations below 60 cm^-1 counted as 60): 537.1 J/(mol K)
Rotational constants (GHz): 1.560, 0.197, 0.183

### C(/C=C\c1cccs1)=C/C=C/[C@@H]1CO1, C12H12OS

Harmonic vibrations (cm^-1): 21, 37, 50, 69, 97, 146, 173, 187, 216, 233, 342, 388, 405, 437, 482, 513, 553, 587, 600, 693, 710, 757, 766, 797, 812, 829, 856, 866, 872, 875, 920, 959, 968, 984, 1012, 1024, 1064, 1094, 1096, 1130, 1145, 1159, 1167, 1196, 1230, 1258, 1275, 1282, 1290, 1332, 1391, 1395, 1424, 1459, 1491, 1528, 1562, 1614, 1660, 1693, 3107, 3139, 3153, 3157, 3159, 3166, 3179, 3186, 3203, 3216, 3230, 3256
Zero-point energy: 129.1 kcal/mol
Entropy at 298.15 K (vibrations below 60 cm^-1 counted as 60): 491.4 J/(mol K)
Rotational constants (GHz): 2.813, 0.157, 0.151

### C(=C/C=C/[C@@H]1CO1)/C=C/c1cccs1, C12H12OS

Harmonic vibrations (cm^-1): 26, 36, 44, 80, 107, 130, 166, 188, 194, 270, 296, 365, 398, 419, 466, 489, 535, 587, 631, 648, 706, 727, 768, 774, 825, 832, 863, 868, 873, 874, 915, 950, 960, 983, 1009, 1043, 1064, 1096, 1099, 1143, 1161, 1171, 1195, 1228, 1240, 1257, 1274, 1281, 1302, 1318, 1350, 1384, 1410, 1456, 1477, 1527, 1556, 1629, 1664, 1694, 3107, 3139, 3148, 3149, 3155, 3159, 3166, 3174, 3203, 3210, 3227, 3255
Zero-point energy: 128.8 kcal/mol
Entropy at 298.15 K (vibrations below 60 cm^-1 counted as 60): 494.7 J/(mol K)
Rotational constants (GHz): 1.533, 0.180, 0.163